**Tautomeric equilibria (computed, isolated molecules, 298.15 K, ±1.4 kJ/mol)**

| tautomer A | tautomer B | ΔH (A to B) (kJ/mol) | ΔG (A to B) (kJ/mol) |
| --- | --- | --- | --- |
| C=C(O)CN=C=O | CC(=O)CN=C=O | -53.7 | -57.0 |
| CC(O)=CN=C=O | CC(=O)CN=C=O | -26.0 | -29.1 |